Computed bond strengths of CCC(O)(CP(C)C)OC (gas phase, 298.15 K, ±0.5 kcal/mol)

bond: radicals formed | bond dissociation enthalpy (kcal/mol)
C-C: methyl radical, [CH3] + [CH2]C(O)(CP(C)C)OC | 90.2
C-C: ethyl radical, [CH2]C + CO[C](O)CP(C)C | 87.6
C-O: CC[C](CP(C)C)OC + hydroxyl radical, [OH] | 100.4
C-C: CC[C](O)OC + [CH2]P(C)C | 84.0
C-P: [CH2]C(O)(CC)OC + C[P]C | 75.3
C-P: CCC(O)(C[P]C)OC + methyl radical, [CH3] | 75.9
C-O: CC[C](O)CP(C)C + methoxy radical, C[O] | 89.1
C-O: CCC([O])(O)CP(C)C + methyl radical, [CH3] | 83.9
C-H: [CH2]CC(O)(CP(C)C)OC + hydrogen atom, [H] | 101.0
C-H: C[CH]C(O)(CP(C)C)OC + hydrogen atom, [H] | 98.6
O-H: CCC([O])(CP(C)C)OC + hydrogen atom, [H] | 107.3
C-H: CCC(O)([CH]P(C)C)OC + hydrogen atom, [H] | 97.2
C-H: [CH2]P(C)CC(O)(CC)OC + hydrogen atom, [H] | 96.7
C-H: [CH2]OC(O)(CC)CP(C)C + hydrogen atom, [H] | 96.1